Calculated geometry (isolated molecules, Å, at the energy minimum)

**OC/C(C[SiH3])=N/O, C3H9NO2Si**

Rotational constants (GHz): 2.832, 1.436, 1.076

16
OC/C(C[SiH3])=N/O C3H9NO2Si
Si -1.0527 -1.0174 -1.5901
H -0.6473 -0.0447 -2.6168
H -1.4508 0.2781 1.5193
C 0.2284 -1.0981 -0.2094
H 2.3367 1.6322 -1.2768
H -0.0685 -0.2371 2.4800
H 1.1767 -1.4174 -0.6404
H -0.0958 -1.8477 0.5146
N 1.1360 1.1712 0.0688
O 1.8311 0.8356 -1.1029
C -0.3950 0.4838 1.7221
H -1.1910 -2.3566 -2.1933
H 0.4127 2.2190 1.6639
H -2.3505 -0.6103 -1.0158
C 0.3887 0.2169 0.4686
O -0.2588 1.7926 2.2081

**OC/C(C[SiH3])=N\O, C3H9NO2Si**

Rotational constants (GHz): 3.321, 1.350, 1.122

16
OC/C(C[SiH3])=N\O C3H9NO2Si
H -0.8504 -1.6915 -1.7937
H -1.9044 0.8076 -0.4556
C 0.0370 0.5716 0.3823
H -1.8831 0.1568 1.1877
N 0.5041 0.6172 1.5728
C 0.8777 0.8781 -0.8337
O 1.8703 0.9981 1.5563
O 1.9277 -0.0558 -0.9980
H 2.0859 1.0097 2.4907
H 1.2619 1.8979 -0.7496
H -2.9298 -1.9681 -0.6202
H -0.8546 -2.5632 0.4527
Si -1.5031 -1.6186 -0.4735
H 0.2654 0.8130 -1.7300
C -1.3786 0.1302 0.2218
H 2.4740 0.0171 -0.2099

**OB(OCCCN1CCCC1)c1nnc[nH]1, C9H17BN4O2**

Rotational constants (GHz): 1.057, 0.269, 0.232

33
OB(OCCCN1CCCC1)c1nnc[nH]1 C9H17BN4O2
H 0.9740 -1.1739 -2.8003
H 1.5612 2.2854 1.9567
H -3.7326 -0.3611 1.0749
H 2.9422 -3.1892 -0.9391
C 0.8132 -2.7897 -1.3528
N -3.8033 0.6053 1.3378
H 0.0916 1.1887 -1.4073
H -5.9027 0.9118 1.6801
H 2.7780 1.5980 -0.0178
C 2.1101 -2.6231 -0.5273
H -0.2407 -0.4735 0.4172
N 1.0777 -0.5223 -0.7951
N -3.2164 2.6511 1.8328
C 0.4933 -1.3763 -1.8324
O -0.3030 1.9707 1.2504
H 2.8341 -0.7467 0.3626
H 1.5922 2.8200 -0.4409
C 1.0724 1.6183 1.2486
O -1.1177 -0.2664 0.8222
B -1.2847 1.0386 1.1584
H 1.6914 0.9955 -2.1238
H 1.9577 -2.9586 0.4962
H 3.0714 -0.8682 -1.3890
C -2.7538 1.4776 1.4533
H -0.5726 -1.1748 -1.9291
C 1.1170 0.8809 -1.1933
H 1.2008 0.5948 1.6096
H 0.9322 -3.4784 -2.1859
H 0.0072 -3.1633 -0.7247
C -4.9063 1.3154 1.6692
C 2.3933 -1.1194 -0.5599
C 1.7063 1.7841 -0.1199
N -4.5835 2.5487 1.9689

**CS[C@@](O)(C#N)Cc1ccc(N)cc1, C10H12N2OS**

Rotational constants (GHz): 1.390, 0.332, 0.306

26
CS[C@@](O)(C#N)Cc1ccc(N)cc1 C10H12N2OS
C 2.4589 -1.3479 -1.3083
H -1.3064 -1.0724 0.6307
C 2.5380 -0.0359 -0.8340
H 4.3953 -1.8274 -0.9339
H -0.8956 2.1061 -0.9045
C 1.3929 0.7319 -0.6913
C -1.1101 1.0408 -0.8254
H 3.5035 0.3825 -0.5805
H -0.8945 -1.4920 -1.7951
H 1.4785 1.7441 -0.3176
C -3.0415 1.5361 0.6090
C 0.0655 -1.0810 -1.5083
C -1.7820 0.7785 0.5393
H -2.1434 0.1316 3.3063
H -1.1756 1.3505 4.1595
N 3.6143 -2.1017 -1.5057
H 3.4734 -3.0974 -1.4869
S -0.6736 1.3689 1.8647
N -4.0103 2.1647 0.6665
C 0.1352 0.2242 -1.0196
O -2.1294 -0.5736 0.7040
C 1.2064 -1.8608 -1.6491
C -1.7747 1.1531 3.2743
H -2.6026 1.8562 3.2300
H 1.1286 -2.8672 -2.0393
H -1.8508 0.7880 -1.5846

**O=C(O)CC[C@@H](Cl)Oc1ccccc1, C10H11ClO3**

Rotational constants (GHz): 0.797, 0.386, 0.307

25
O=C(O)CC[C@@H](Cl)Oc1ccccc1 C10H11ClO3
O -2.9505 -2.2272 1.4501
H 4.1837 1.5994 2.0161
H -3.7564 -0.7572 -0.5265
H -2.3432 0.4258 -2.1274
O -1.5312 -2.8504 -0.1650
H 2.0612 -0.5331 -1.0283
C -2.3037 -2.0427 0.2836
C -2.6795 -0.7352 -0.3549
Cl 0.3011 0.0762 -3.0574
C 3.2295 0.4474 0.4785
C 2.0621 0.2086 -0.2451
C 0.9595 1.9437 1.0268
O -0.2851 0.8046 -0.5858
H -2.0714 -1.3030 -2.3463
C 2.1297 2.1720 1.7335
C -0.4571 -0.2646 -1.4520
H -2.6652 -3.0852 1.7885
H 2.1496 2.9359 2.4977
C 3.2718 1.4213 1.4652
H 0.0339 -1.1611 -1.0824
H 4.1112 -0.1360 0.2544
H -2.5002 0.0598 0.3685
C 0.9287 0.9584 0.0434
C -1.9412 -0.4710 -1.6575
H 0.0626 2.5138 1.2223

**COC(=O)c1c[nH]nc1CN, C6H9N3O2**

Rotational constants (GHz): 1.639, 0.907, 0.608

20
COC(=O)c1c[nH]nc1CN C6H9N3O2
N 0.7765 2.3946 -0.8050
H 2.8048 -0.0243 0.0196
H -1.6858 2.6475 -1.1653
O 0.9303 -1.9982 0.3847
C -1.5615 1.6567 -0.7314
C 0.5893 0.2283 -0.1937
C 0.3997 -3.2875 0.7094
C -0.0899 1.4157 -0.5808
H -1.9454 2.1839 1.2020
O -1.1920 -1.2869 0.1838
C 1.9298 0.5590 -0.2033
N -2.3378 1.5700 0.5004
C -0.0039 -1.0630 0.1350
H 2.8084 2.4173 -0.6789
N 1.9901 1.8482 -0.5683
H -1.9743 0.9323 -1.4322
H 1.2615 -3.9133 0.9100
H -0.2425 -3.2242 1.5837
H -2.2832 0.6241 0.8560
H -0.1741 -3.6800 -0.1259